**Conformers of CC(=O)CC(=O)/C=C\Oc1ccccc1, computed (gas phase, atoms numbered as in the SMILES, hydrogens last, ±0.4 kJ/mol)**

conformer	shape	relative energy (kJ/mol)
1	C1-C2-C4-C5 165°; C2-C4-C5-O6 118°; C4-C5-C7-C8 -2°; C7-C8-O9-C10 148°; C8-O9-C10-C11 -42°	0.00
2	C1-C2-C4-C5 -28°; C2-C4-C5-O6 103°; C4-C5-C7-C8 9°; C7-C8-O9-C10 -167°; C8-O9-C10-C11 29°	3.36
3	C1-C2-C4-C5 167°; C2-C4-C5-O6 111°; C4-C5-C7-C8 2°; C7-C8-O9-C10 -168°; C8-O9-C10-C11 44°	4.33
4	C1-C2-C4-C5 -25°; C2-C4-C5-O6 103°; C4-C5-C7-C8 10°; C7-C8-O9-C10 -179°; C8-O9-C10-C11 -179°	6.97